Proton affinities (calculated, gas phase, 298.15 K, machine-learned potential, ±0.5 kcal/mol)

C#CCC1C=C1N(C)C

| ion formed | atom | proton affinity (kcal/mol) |
| --- | --- | --- |
| C#CCC1C=C1[NH+](C)C | N | 216.0 |

NC(=O)C=CCBr

| ion formed | atom | proton affinity (kcal/mol) |
| --- | --- | --- |
| NC(=[OH+])C=CCBr | O | 208.6 |

Nc1cccc(Br)c1

| ion formed | atom | proton affinity (kcal/mol) |
| --- | --- | --- |
| [NH3+]c1cccc(Br)c1 | N | 205.8 |

O=CC1=NOCC1

| ion formed | atom | proton affinity (kcal/mol) |
| --- | --- | --- |
| O=CC1=[NH+]OCC1 | N | 195.2 |
| [OH+]=CC1=NOCC1 | O | 192.1 |
| O=CC1=N[OH+]CC1 | O | 178.3 |

NCS(=O)(=O)NCBr

| ion formed | atom | proton affinity (kcal/mol) |
| --- | --- | --- |
| [NH3+]CS(=O)(=O)NCBr | N | 209.0 |
| NCS(=O)(=[OH+])NCBr | O | 190.5 |